Vibrations, computed (gas phase, harmonic)

CS(=O)(=O)CNc1cccc(Cl)c1, C8H10ClNO2S

Frequencies (harmonic, cm-1): 24, 36, 49, 150, 174, 189, 209, 229, 266, 308, 341, 380, 416, 439, 456, 479, 522, 530, 603, 668, 685, 695, 702, 779, 790, 864, 879, 889, 954, 972, 986, 1002, 1011, 1097, 1116, 1152, 1168, 1185, 1229, 1289, 1296, 1320, 1347, 1356, 1375, 1456, 1456, 1460, 1467, 1513, 1552, 1635, 1649, 3059, 3078, 3156, 3165, 3175, 3181, 3202, 3210, 3224, 3568
Zero-point energy: 4.762 eV
Entropy at 298.15 K (vibrations below 60 cm^-1 counted as 60): 469.8 J/(mol K)
Rotational constants (GHz): 1.171, 0.338, 0.298

CC(=O)OCOC(=O)/C=C\c1cccs1, C10H10O4S

Frequencies (harmonic, cm-1): 16, 31, 45, 54, 70, 84, 118, 139, 189, 195, 252, 265, 357, 390, 442, 488, 516, 557, 580, 591, 623, 680, 697, 722, 734, 758, 798, 834, 854, 878, 878, 946, 950, 1007, 1009, 1049, 1062, 1073, 1085, 1096, 1142, 1181, 1191, 1246, 1268, 1310, 1350, 1403, 1409, 1443, 1455, 1480, 1484, 1487, 1496, 1556, 1659, 1783, 1822, 3068, 3127, 3140, 3144, 3185, 3201, 3206, 3221, 3254, 3272
Zero-point energy: 5.089 eV
Entropy at 298.15 K (vibrations below 60 cm^-1 counted as 60): 520.2 J/(mol K)
Rotational constants (GHz): 1.494, 0.193, 0.187

O=S(=O)(Nc1ccccc1)[C@H]1C[C@H]2CC[C@H]3CSC[C@]32[C@@H](O)S1, C16H21NO3S3

Frequencies (harmonic, cm-1): 18, 22, 35, 49, 92, 108, 129, 132, 146, 162, 177, 197, 226, 243, 267, 286, 295, 315, 324, 361, 374, 388, 415, 422, 442, 482, 502, 510, 517, 542, 556, 585, 600, 618, 625, 637, 666, 707, 715, 724, 760, 766, 768, 781, 819, 839, 847, 850, 870, 900, 914, 934, 943, 976, 986, 987, 1005, 1006, 1019, 1041, 1043, 1050, 1058, 1081, 1100, 1104, 1113, 1135, 1149, 1164, 1174, 1177, 1193, 1199, 1206, 1215, 1234, 1249, 1251, 1267, 1275, 1283, 1291, 1302, 1307, 1312, 1327, 1338, 1348, 1350, 1361, 1382, 1392, 1406, 1441, 1451, 1490, 1495, 1498, 1501, 1507, 1522, 1533, 1641, 1650, 2986, 3034, 3042, 3045, 3052, 3056, 3062, 3072, 3073, 3097, 3098, 3116, 3126, 3129, 3182, 3190, 3199, 3211, 3228, 3562, 3652
Zero-point energy: 9.758 eV
Entropy at 298.15 K (vibrations below 60 cm^-1 counted as 60): 616.8 J/(mol K)
Rotational constants (GHz): 0.411, 0.126, 0.119

O=S(=O)(Nc1ccccc1)[C@H]1C[C@@H]2CC[C@H]3CSC[C@]32[C@H](O)S1, C16H21NO3S3

Frequencies (harmonic, cm-1): 20, 21, 35, 36, 72, 95, 131, 137, 140, 168, 189, 212, 220, 264, 272, 281, 311, 314, 323, 351, 371, 378, 408, 414, 424, 456, 494, 502, 510, 530, 551, 567, 595, 617, 625, 654, 669, 707, 716, 730, 736, 762, 765, 768, 783, 842, 848, 852, 874, 905, 911, 930, 935, 954, 983, 987, 1000, 1006, 1019, 1022, 1043, 1050, 1051, 1069, 1093, 1098, 1104, 1121, 1145, 1171, 1174, 1188, 1193, 1200, 1208, 1228, 1235, 1240, 1249, 1259, 1265, 1288, 1301, 1303, 1318, 1327, 1330, 1344, 1348, 1360, 1370, 1378, 1389, 1398, 1419, 1437, 1476, 1483, 1496, 1500, 1508, 1509, 1533, 1642, 1651, 3028, 3033, 3033, 3054, 3060, 3062, 3068, 3074, 3087, 3098, 3103, 3110, 3119, 3137, 3175, 3189, 3199, 3211, 3227, 3563, 3824
Zero-point energy: 9.754 eV
Entropy at 298.15 K (vibrations below 60 cm^-1 counted as 60): 619.0 J/(mol K)
Rotational constants (GHz): 0.482, 0.127, 0.121